Isomers of C8H9NO3 (computed, gas phase, 298.15 K, machine-learned potential, ±0.5 kcal/mol)

| isomer | ΔH relative to the lowest isomer listed (kcal/mol) |
| --- | --- |
| C#CC[C@@H](C=C)O/C=C/[N+](=O)[O-] | 126.0 |
| C=C[C@@H](O/C=C\C#CC)[N+](=O)[O-] | 120.3 |
| C=C[C@@H](O/C=C/CC#N)C(=O)O | 21.0 |
| COC(=O)/C=N/Cc1ccco1 | 19.0 |
| COC(=O)C/N=C/c1ccco1 | 14.3 |
| CC(=O)CCC(=O)C(=O)CC#N | 0.0 |